**Geometry and vibrations (computed, gas phase, Å, at the energy minimum)**

**COC(=O)CN(C)N=O, C4H8N2O3**

17
COC(=O)CN(C)N=O
C -0.4723 -2.3679 -1.8958
O -0.2718 -0.9579 -1.7221
C -0.0687 -0.5844 -0.4570
O -0.0372 -1.3321 0.4833
C 0.1679 0.9119 -0.3721
N -0.0259 1.3929 0.9697
C 1.0538 1.4255 1.9292
N -1.2602 1.5127 1.4525
O -2.1442 1.2626 0.6452
H 0.3993 -2.9160 -1.5486
H -1.3456 -2.6898 -1.3359
H -0.6207 -2.5116 -2.9592
H 1.1947 1.1204 -0.6684
H -0.5127 1.4203 -1.0492
H 0.6432 1.7867 2.8669
H 1.8373 2.1004 1.5892
H 1.4634 0.4262 2.0723

Vibrational wavenumbers, cm⁻¹: 30, 67, 105, 147, 168, 182, 245, 302, 352, 371, 415, 464, 576, 696, 726, 895, 918, 998, 1036, 1056, 1155, 1186, 1201, 1219, 1259, 1335, 1394, 1403, 1442, 1452, 1481, 1494, 1498, 1508, 1513, 1528, 1809, 3045, 3069, 3086, 3118, 3150, 3154, 3164, 3187
Zero-point energy: 83.8 kcal/mol
Entropy at 298.15 K (vibrations below 60 cm^-1 counted as 60): 410.8 J/(mol K)
Rotational constants (GHz): 3.102, 1.052, 0.931

**O=CCC(=O)OC(F)(F)F, C4H3F3O3**

13
O=CCC(=O)OC(F)(F)F
O 2.1701 -2.6165 0.7369
C 1.5939 -1.9013 -0.0418
C 1.2325 -0.4726 0.2913
C -0.1510 -0.1232 -0.1703
O -0.8738 -0.7948 -0.8366
O -0.4797 1.1347 0.2963
C -1.7174 1.6376 -0.0238
F -2.6918 0.8842 0.4517
F -1.7921 2.8307 0.5333
F -1.8722 1.7679 -1.3293
H 1.3152 -2.2489 -1.0472
H 1.3361 -0.2948 1.3594
H 1.9302 0.1969 -0.2197

Vibrational wavenumbers, cm⁻¹: 23, 46, 84, 109, 136, 247, 313, 384, 428, 476, 547, 566, 637, 658, 744, 816, 878, 971, 1043, 1080, 1150, 1219, 1230, 1273, 1300, 1357, 1428, 1440, 1788, 1856, 2992, 3050, 3132
Zero-point energy: 47.7 kcal/mol
Entropy at 298.15 K (vibrations below 60 cm^-1 counted as 60): 411.6 J/(mol K)
Rotational constants (GHz): 3.684, 0.626, 0.600

**O=C(S)c1nnn(C(F)F)n1, C3H2F2N4OS**

13
O=C(S)c1nnn(C(F)F)n1
O -0.4075 -3.0892 0.0290
C -0.5184 -2.2218 -0.7955
S -1.0237 -2.5707 -2.4504
C -0.2359 -0.7937 -0.4663
N -0.3350 0.2397 -1.3410
N -0.0099 1.3108 -0.6825
N 0.2709 0.8966 0.5501
C 0.6774 1.8337 1.5696
F 1.8936 1.5094 2.0084
F -0.1719 1.7663 2.5944
N 0.1471 -0.4019 0.7401
H -0.9615 -1.3037 -2.8805
H 0.6748 2.8245 1.1247

Vibrational wavenumbers, cm⁻¹: 32, 58, 99, 122, 209, 210, 347, 384, 408, 448, 473, 538, 625, 629, 718, 776, 842, 882, 1018, 1046, 1130, 1168, 1182, 1217, 1268, 1374, 1398, 1403, 1449, 1518, 1753, 2696, 3158
Zero-point energy: 43.7 kcal/mol
Entropy at 298.15 K (vibrations below 60 cm^-1 counted as 60): 414.9 J/(mol K)
Rotational constants (GHz): 2.642, 0.474, 0.432

**CN(c1cnccn1)c1c[nH]cc1N, C9H11N5**

25
CN(c1cnccn1)c1c[nH]cc1N
C 1.8681 -0.2032 -1.1504
N 0.5930 -0.1705 -0.4464
C 0.1810 -1.2969 0.2274
C -1.0443 -1.3210 0.9411
N -1.4725 -2.4044 1.5576
C -0.6900 -3.4967 1.4820
C 0.4973 -3.4749 0.7829
N 0.9488 -2.3815 0.1525
C 0.1077 1.1006 -0.0709
C 0.1888 1.7139 1.1612
N -0.4043 2.9327 1.0468
C -0.8546 3.1270 -0.2416
C -0.5496 1.9958 -0.9601
N -0.7360 1.7405 -2.3265
H 1.9129 0.6740 -1.7909
H 1.9348 -1.1049 -1.7511
H 2.7119 -0.1902 -0.4565
H -1.6659 -0.4378 0.9895
H -1.0338 -4.3876 1.9867
H 1.1217 -4.3566 0.7216
H 0.5905 1.3580 2.0928
H -0.5172 3.5873 1.7953
H -1.3373 4.0409 -0.5354
H -1.5435 2.2075 -2.7073
H -0.8075 0.7480 -2.5004

Vibrational wavenumbers, cm⁻¹: 27, 51, 87, 116, 160, 173, 210, 242, 265, 290, 375, 391, 424, 429, 475, 515, 561, 624, 626, 654, 683, 718, 740, 770, 780, 797, 845, 883, 913, 936, 975, 1015, 1062, 1078, 1084, 1115, 1149, 1152, 1172, 1192, 1237, 1262, 1288, 1326, 1366, 1406, 1441, 1446, 1470, 1491, 1495, 1505, 1526, 1576, 1596, 1624, 1637, 1662, 3025, 3113, 3157, 3176, 3188, 3204, 3270, 3273, 3532, 3633, 3704
Zero-point energy: 126.3 kcal/mol
Entropy at 298.15 K (vibrations below 60 cm^-1 counted as 60): 463.2 J/(mol K)
Rotational constants (GHz): 1.436, 0.455, 0.407

**COc1cccc(NN)c1, C7H10N2O**

20
COc1cccc(NN)c1
C -2.1446 2.3127 -0.9852
O -1.4718 1.0954 -1.2395
C -0.6335 0.6431 -0.2683
C -0.3781 1.3142 0.9201
C 0.5070 0.7316 1.8322
C 1.1194 -0.4773 1.5747
C 0.8528 -1.1480 0.3699
N 1.4412 -2.3951 0.1539
N 1.5675 -2.8940 -1.1571
C -0.0223 -0.5830 -0.5470
H -2.7705 2.4952 -1.8520
H -1.4397 3.1368 -0.8648
H -2.7689 2.2375 -0.0935
H -0.8397 2.2611 1.1475
H 0.7171 1.2447 2.7602
H 1.7979 -0.9154 2.2943
H 2.3037 -2.5194 0.6565
H 1.7329 -2.1327 -1.8088
H 0.6957 -3.3353 -1.4149
H -0.2662 -1.0722 -1.4781

Vibrational wavenumbers, cm⁻¹: 85, 111, 179, 215, 222, 281, 290, 362, 425, 462, 468, 535, 584, 637, 658, 700, 760, 773, 853, 857, 920, 975, 988, 1008, 1089, 1109, 1167, 1183, 1190, 1212, 1241, 1303, 1328, 1329, 1379, 1462, 1485, 1506, 1514, 1521, 1544, 1642, 1666, 1694, 3023, 3092, 3157, 3178, 3196, 3210, 3231, 3448, 3560, 3602
Zero-point energy: 105.2 kcal/mol
Entropy at 298.15 K (vibrations below 60 cm^-1 counted as 60): 393.8 J/(mol K)
Rotational constants (GHz): 2.519, 0.882, 0.660

**C=Cc1nc(Cc2ccccc2)cs1, C12H11NS**

25
C=Cc1nc(Cc2ccccc2)cs1
C -1.5457 -4.9345 -0.0139
C -1.7395 -4.0114 -0.9598
C -1.2581 -2.6394 -0.8401
N -0.5968 -2.1582 0.1784
C -0.2855 -0.8363 -0.0141
C 0.4775 -0.1165 1.0610
C 0.7703 1.3175 0.7194
C -0.1492 2.3208 1.0226
C 0.0978 3.6424 0.6676
C 1.2725 3.9774 0.0025
C 2.1969 2.9846 -0.3030
C 1.9446 1.6641 0.0531
C -0.7168 -0.3039 -1.1965
S -1.5415 -1.4940 -2.1042
H -1.9173 -5.9400 -0.1398
H -1.0136 -4.6877 0.8932
H -2.2726 -4.2569 -1.8692
H -0.1004 -0.1753 1.9853
H 1.4061 -0.6609 1.2408
H -1.0645 2.0630 1.5403
H -0.6240 4.4090 0.9117
H 1.4670 5.0043 -0.2727
H 3.1139 3.2379 -0.8164
H 2.6650 0.8927 -0.1878
H -0.5861 0.7012 -1.5583

Vibrational wavenumbers, cm⁻¹: 23, 28, 59, 92, 144, 174, 226, 262, 319, 332, 406, 410, 474, 503, 565, 585, 618, 630, 654, 709, 712, 747, 759, 777, 842, 860, 890, 932, 942, 952, 979, 988, 1005, 1005, 1020, 1050, 1084, 1100, 1127, 1172, 1174, 1198, 1199, 1230, 1284, 1327, 1333, 1362, 1383, 1445, 1480, 1488, 1503, 1535, 1555, 1633, 1656, 1668, 3044, 3085, 3160, 3171, 3173, 3179, 3187, 3196, 3208, 3258, 3260
Zero-point energy: 123.7 kcal/mol
Entropy at 298.15 K (vibrations below 60 cm^-1 counted as 60): 464.1 J/(mol K)
Rotational constants (GHz): 1.800, 0.285, 0.270